Tautomeric equilibria, calculated (gas phase, 298.15 K, ±3 kJ/mol)

tautomer A	tautomer B	ΔH (A to B) (kJ/mol)	ΔG (A to B) (kJ/mol)	B at equilibrium (%)
CC(=O)OC(CN)Cc1ccc(N)cc1	C=C(O)OC(CN)Cc1ccc(N)cc1	102.0	107.2	<1
O=[N+]([O-])COCOCCl	[O-][N+](O)=COCOCCl	60.0	59.2	<1
O=C(O)COC(=O)c1cccc(S)c1	O=C(OC=C(O)O)C1=CC=CC(=S)C1	206.0	206.8	<1
O=C(O)COC(=O)c1cccc(S)c1	O=C(O)COC(=O)C1=CC=CC(=S)C1	102.7	102.5	<1
O=C(O)COC(=O)c1cccc(S)c1	O=C(OC=C(O)O)c1cccc(S)c1	103.0	103.5	<1